Calculated deprotonation enthalpies (isolated molecules, 298.15 K, ±0.5 kcal/mol)

**Nc1ccc(C=O)nc1**

{"ion_formed": "[NH-]c1ccc(C=O)nc1", "atom": "N", "deprotonation_enthalpy_kcal_per_mol": 345.1}

**CC(C)[SiH2]OCS**

{"ion_formed": "CC(C)[SiH2]OC[S-]", "atom": "S", "deprotonation_enthalpy_kcal_per_mol": 339.0}